Bonds broken and formed (calculated, gas phase, 298.15 K, bond dissociation enthalpies in kcal/mol, ±0.6 kcal/mol)

COc1ccc(CC(=O)C(=O)O)cc1 + ClCl (chlorine) -> O=C(O)Cl + COc1ccc(CC(=O)Cl)cc1: ΔH -28.9 kcal/mol
  broken: C-C in COc1ccc(CC(=O)C(=O)O)cc1 81.8, Cl-Cl in ClCl (chlorine) 57.8
  formed: C-Cl in O=C(O)Cl 84.1, C-Cl in COc1ccc(CC(=O)Cl)cc1 84.4

COc1ccc(CC(=O)CF)cc1 + [H][H] (hydrogen) -> COc1ccc(CC=O)cc1 + CF (fluoromethane): ΔH -2.6 kcal/mol
  broken: C-C in COc1ccc(CC(=O)CF)cc1 83.7, H-H in [H][H] (hydrogen) 104.1
  formed: C-H in COc1ccc(CC=O)cc1 89.4, C-H in CF (fluoromethane) 101.0

COc1ccc(CC(=O)Cl)cc1 + ClCl (chlorine) -> Cl (hydrogen chloride) + COc1ccc(CC(=O)Cl)c(Cl)c1: ΔH -29.9 kcal/mol
  broken: H-C in COc1ccc(CC(=O)Cl)cc1 112.8, Cl-Cl in ClCl (chlorine) 57.8
  formed: H-Cl in Cl (hydrogen chloride) 103.0, C-Cl in COc1ccc(CC(=O)Cl)c(Cl)c1 97.5

COc1ccc(CC=O)cc1 + [H][H] (hydrogen) -> CO (methanol) + O=CCc1ccccc1: ΔH -11.6 kcal/mol
  broken: O-C in COc1ccc(CC=O)cc1 102.0, H-H in [H][H] (hydrogen) 104.1
  formed: O-H in CO (methanol) 104.7, C-H in O=CCc1ccccc1 113.0